A relaxed molecule, calculated positions (Å). Atoms in the order of the SMILES, hydrogens last

## CC#CCN(C=O)CO

{"atoms": ["C", "C", "C", "C", "N", "C", "O", "C", "O", "H", "H", "H", "H", "H", "H", "H", "H", "H"],
 "positions": [[-0.615, 0.805, -3.494], [-0.033, 0.694, -2.16], [0.446, 0.613, -1.057], [1.036, 0.492, 0.277], [0.09, -0.005, 1.261], [-0.07, 0.616, 2.454], [-0.636, 0.111, 3.407], [-0.394, -1.366, 1.16], [0.386, -2.268, 1.9], [-1.121, 1.76, -3.615], [0.158, 0.727, -4.256], [-1.34, 0.011, -3.663], [1.39, 1.466, 0.616], [1.903, -0.171, 0.238], [0.356, 1.628, 2.486], [-0.342, -1.665, 0.118], [-1.429, -1.374, 1.5], [0.214, -2.073, 2.826]]}